**Geometry (computed, gas phase, Å, at the energy minimum)**

CC[C@@H]1C[C@@H]1/C=C/c1ccc(N)cc1, C13H17N

31
CC[C@@H]1C[C@@H]1/C=C/c1ccc(N)cc1 C13H17N
C 1.135 0.043 0.373
H 1.602 2.632 0.801
C -0.043 -3.204 -1.183
H 1.715 -4.410 1.442
C 0.515 -4.149 -0.318
C -2.365 2.471 1.232
H -0.276 -1.148 -1.677
C 0.156 -1.849 -0.976
C 0.788 2.482 0.104
N 0.263 -5.513 -0.496
H -3.409 2.200 1.082
C 0.631 3.543 -0.965
H -2.315 3.163 2.074
C 0.512 1.073 -0.216
H -0.633 -3.538 -2.027
C 1.276 -3.696 0.758
H -1.813 1.572 1.506
H 2.066 -2.006 1.798
H -0.242 0.880 -0.970
H 1.367 4.332 -1.010
H 0.263 3.207 -1.925
C 1.470 -2.336 0.957
H 1.874 0.261 1.139
C 0.912 -1.380 0.105
H -0.184 4.260 0.943
H -1.844 2.406 -0.856
C -1.768 3.102 -0.019
C -0.330 3.504 0.181
H 0.056 -5.770 -1.447
H 0.968 -6.114 -0.103
H -2.345 3.984 -0.305

Rotational constants (GHz): 1.681, 0.258, 0.248

CC[C@@H]1C[C@H]1/C=C/c1ccc(N)cc1, C13H17N

31
CC[C@@H]1C[C@H]1/C=C/c1ccc(N)cc1 C13H17N
H -1.956 -4.104 -2.517
H 0.836 -0.053 -2.148
C -0.108 1.940 2.308
H 2.101 3.500 1.688
H -0.165 -3.126 -5.481
C 1.296 4.023 2.205
H 1.735 4.833 2.785
C 0.233 -0.948 -2.209
H -1.670 -3.009 -0.337
H -1.294 0.097 2.675
H -0.122 0.512 4.003
C -0.383 -1.455 -1.059
C -0.396 0.621 2.964
H 0.558 -1.144 -4.315
H 1.177 2.635 3.850
N -0.907 -3.298 -4.824
C 0.720 0.724 1.961
C 0.624 0.113 0.618
H 0.647 4.464 1.449
C 0.077 -1.562 -3.440
H -0.812 2.240 1.540
H -0.887 -1.262 1.034
C -0.706 -2.713 -3.571
H -1.138 -4.277 -4.787
H 1.721 0.745 2.379
H -0.264 3.606 3.633
H 1.314 0.506 -0.123
C -1.174 -2.597 -1.207
C -0.235 -0.853 0.269
C 0.514 3.062 3.092
C -1.335 -3.221 -2.436

Rotational constants (GHz): 2.211, 0.228, 0.211

CC[C@@H]1C[C@@H]1/C=C\c1ccc([N+](=O)[O-])cc1, C13H15NO2

31
CC[C@@H]1C[C@@H]1/C=C\c1ccc([N+](=O)[O-])cc1 C13H15NO2
C -1.745 -1.033 -1.935
C -1.527 -2.518 -1.811
H -0.607 -2.798 -2.326
C 0.950 2.276 2.723
H -0.810 0.862 -1.286
O -0.400 3.170 4.363
O 1.664 3.821 4.276
N 0.721 3.155 3.874
H -2.375 -2.699 0.174
H -1.329 -4.043 -0.276
H -1.048 1.523 2.763
H -0.670 0.022 0.821
C -1.459 -2.965 -0.356
H 2.994 2.871 2.535
C 0.126 0.664 1.169
C -0.094 1.488 2.263
H -1.861 0.531 -3.519
C 1.646 -0.236 -0.623
H -2.338 -3.039 -2.324
C 2.409 1.418 1.049
C 2.206 2.250 2.138
H 1.170 -1.225 -2.379
H 2.657 -0.618 -0.688
C 1.374 0.628 0.533
H -2.670 -0.678 -1.497
C 0.794 -0.561 -1.608
H 3.383 1.383 0.580
C -0.580 -0.064 -1.793
H -0.624 -2.485 0.154
C -1.258 -0.274 -3.127
H -0.699 -0.829 -3.868

Rotational constants (GHz): 1.181, 0.225, 0.210

CC[C@@H]1C[C@@H]1/C=C/c1cccs1, C11H14S

26
CC[C@@H]1C[C@@H]1/C=C/c1cccs1 C11H14S
H -1.965 2.406 -2.201
C 0.141 -2.248 0.754
H -1.276 0.827 -1.836
C 1.286 -4.264 -0.129
H -0.786 1.689 -3.298
H 1.943 -4.933 -0.658
H 0.974 1.874 -1.520
C 0.067 2.479 -1.463
C -0.305 -0.906 1.082
H 0.623 3.423 1.872
H -1.148 3.374 0.118
C -0.310 2.702 -0.022
H -1.188 -3.446 1.952
C 0.286 -4.577 0.744
H -1.134 -0.859 1.781
H -1.045 1.572 1.730
S 1.435 -2.569 -0.342
H 0.317 3.442 -1.914
H 1.741 2.502 0.768
C -1.053 1.810 -2.249
C 0.723 2.722 1.058
H 1.053 0.183 -0.084
C -0.258 1.570 0.988
H 0.028 -5.588 1.016
C -0.370 -3.422 1.248
C 0.219 0.234 0.608

Rotational constants (GHz): 1.791, 0.364, 0.340